Bonds broken and formed, calculated (gas phase, 298.15 K, bond dissociation enthalpies in kJ/mol, machine-learned potential, ±2 kJ/mol):

NC(CC(=O)O)C(=O)O + chlorine, ClCl -> O=C(O)Cl + NC(Cl)CC(=O)O; broken C-C in NC(CC(=O)O)C(=O)O 356, Cl-Cl in chlorine, ClCl 242; formed C-Cl in O=C(O)Cl 352, C-Cl in NC(Cl)CC(=O)O 340; ΔH 598 - 692 = -94 kJ/mol

NC(CC=O)c1ccccc1 + hydrogen peroxide, OO -> NC(O)c1ccccc1 + O=CCO; broken C-C in NC(CC=O)c1ccccc1 276, O-O in hydrogen peroxide, OO 210; formed C-O in NC(O)c1ccccc1 342, C-O in O=CCO 369; ΔH 486 - 711 = -225 kJ/mol